Calculated electron affinities of radicals (isolated molecules, 298.15 K, ±0.5 kcal/mol):

| radical | anion | electron affinity (kcal/mol) |
| --- | --- | --- |
| NC(=O)C1CC(N[O])OCO1 | NC(=O)C1CC(N[O-])OCO1 | 24.5 |
| NC(=O)[C]1CC(NO)OCO1 | NC(=O)[C-]1CC(NO)OCO1 | 35.2 |
| CP(C)CC([NH])(O)O | CP(C)CC([NH-])(O)O | 43.6 |
| CC(C)C1(S)CCC[C]1S(C)(=O)=O | CC(C)C1(S)CCC[C-]1S(C)(=O)=O | 45.7 |
| CN=C(C[CH]C(C)=O)S(C)(=O)=O | CN=C(C[CH-]C(C)=O)S(C)(=O)=O | 54.0 |
| [CH2]C(=O)CCC(=NC)S(C)(=O)=O | [CH2-]C(=O)CCC(=NC)S(C)(=O)=O | 54.5 |
| [S]c1ccccc1C1CC1 | [S-]c1ccccc1C1CC1 | 54.5 |
| COC(=O)c1cccc2cc([S])[nH]c12 | COC(=O)c1cccc2cc([S-])[nH]c12 | 58.0 |
| [CH2]S(=O)(=O)C1CCCC1(S)C(C)C | [CH2-]S(=O)(=O)C1CCCC1(S)C(C)C | 58.9 |
| [CH2]S(=O)(=O)C(CCC(C)=O)=NC | [CH2-]S(=O)(=O)C(CCC(C)=O)=NC | 60.6 |
| CP(C)CC(N)([O])O | CP(C)CC(N)([O-])O | 62.2 |
| CC(C)C1([S])CCCC1S(C)(=O)=O | CC(C)C1([S-])CCCC1S(C)(=O)=O | 64.2 |
| COC(=O)c1cccc2c1[N]C(S)=C2 | COC(=O)c1cccc2cc(S)[n-]c12 | 66.0 |
| C=C(C=CC1CO1)B([O])O | C=C(C=CC1CO1)B([O-])O | 77.7 |
| [NH]C(=O)C1CC(NO)OCO1 | [NH-]C(=O)C1CC(NO)OCO1 | 78.3 |